Enthalpies of isomers of C15H28N2OS, computed (gas phase, 298.15 K, ±0.3 kcal/mol):

isomer	relative enthalpy (kcal/mol)
ON[C@@H]1CC[C@@H]2CCN[C@@H]3CCCCS[C@@H]3[C@@H]2CC1	3.8
ON[C@@H]1CC[C@@H]2CCN[C@@H]3CCCCS[C@@H]3[C@H]2CC1	2.1
ON[C@@H]1CC[C@@H]2CCN[C@H]3CCCCS[C@H]3[C@@H]2CC1	2.0
ON[C@@H]1CC[C@@H]2CCN[C@H]3CCCCS[C@H]3[C@H]2CC1	0.0